Bond dissociation enthalpy by substituent, computed (isolated molecules, 298.15 K, from a machine-learned potential, ±2 kJ/mol)

substituent      molecule                    product                               bond dissociation enthalpy (kJ/mol)
methyl           Cc1cccc(NCBr)c1             Cc1cccc([NH])c1 + [CH2]Br             319.2
hydroxy          Oc1cccc(NCBr)c1             [NH]c1cccc(O)c1 + [CH2]Br             319.2
H                BrCNc1ccccc1                [CH2]Br + [NH]c1ccccc1                319.6
tert-butyl       CC(C)(C)c1cccc(NCBr)c1      CC(C)(C)c1cccc([NH])c1 + [CH2]Br      320.3
ethyl            CCc1cccc(NCBr)c1            CCc1cccc([NH])c1 + [CH2]Br            320.5
isopropyl        CC(C)c1cccc(NCBr)c1         CC(C)c1cccc([NH])c1 + [CH2]Br         320.7
vinyl            C=Cc1cccc(NCBr)c1           C=Cc1cccc([NH])c1 + [CH2]Br           320.7
mercapto         Sc1cccc(NCBr)c1             [NH]c1cccc(S)c1 + [CH2]Br             320.9
amino            Nc1cccc(NCBr)c1             [NH]c1cccc(N)c1 + [CH2]Br             321.1
ethynyl          C#Cc1cccc(NCBr)c1           C#Cc1cccc([NH])c1 + [CH2]Br           321.6
bromo            BrCNc1cccc(Br)c1            [CH2]Br + [NH]c1cccc(Br)c1            321.8
dimethylamino    CN(C)c1cccc(NCBr)c1         CN(C)c1cccc([NH])c1 + [CH2]Br         321.9
fluoro           Fc1cccc(NCBr)c1             [NH]c1cccc(F)c1 + [CH2]Br             321.9
acetoxy          CC(=O)Oc1cccc(NCBr)c1       CC(=O)Oc1cccc([NH])c1 + [CH2]Br       322.0
acetyl           CC(=O)c1cccc(NCBr)c1        CC(=O)c1cccc([NH])c1 + [CH2]Br        322.1
phenyl           BrCNc1cccc(-c2ccccc2)c1     [CH2]Br + [NH]c1cccc(-c2ccccc2)c1     322.5
carbamoyl        NC(=O)c1cccc(NCBr)c1        [NH]c1cccc(C(N)=O)c1 + [CH2]Br        322.6
formyl           O=Cc1cccc(NCBr)c1           [NH]c1cccc(C=O)c1 + [CH2]Br           323.2
trifluoromethyl  FC(F)(F)c1cccc(NCBr)c1      [NH]c1cccc(C(F)(F)F)c1 + [CH2]Br      323.6
nitro            O=[N+]([O-])c1cccc(NCBr)c1  [NH]c1cccc([N+](=O)[O-])c1 + [CH2]Br  325.4

substituent      molecule                   product                            bond dissociation enthalpy (kJ/mol)
hydroxy          Oc1ccc2ccccc2c1            Oc1ccc2c[c]ccc2c1 + [H]            470.7
H                c1ccc2ccccc2c1             [c]1ccc2ccccc2c1 + [H]             471.8
methyl           Cc1ccc2ccccc2c1            Cc1ccc2c[c]ccc2c1 + [H]            471.8
cyclopropyl      c1ccc2cc(C3CC3)ccc2c1      [c]1ccc2cc(C3CC3)ccc2c1 + [H]      471.9
methoxycarbonyl  COC(=O)c1ccc2ccccc2c1      COC(=O)c1ccc2c[c]ccc2c1 + [H]      471.9
phenyl           c1ccc(-c2ccc3ccccc3c2)cc1  [c]1ccc2cc(-c3ccccc3)ccc2c1 + [H]  472.0
hydroxymethyl    OCc1ccc2ccccc2c1           OCc1ccc2c[c]ccc2c1 + [H]           472.0
acetyl           CC(=O)c1ccc2ccccc2c1       CC(=O)c1ccc2c[c]ccc2c1 + [H]       472.0
carboxy          O=C(O)c1ccc2ccccc2c1       O=C(O)c1ccc2c[c]ccc2c1 + [H]       472.1
formyl           O=Cc1ccc2ccccc2c1          O=Cc1ccc2c[c]ccc2c1 + [H]          472.1
methylthio       CSc1ccc2ccccc2c1           CSc1ccc2c[c]ccc2c1 + [H]           472.2
dimethylamino    CN(C)c1ccc2ccccc2c1        CN(C)c1ccc2c[c]ccc2c1 + [H]        472.4
trifluoromethyl  FC(F)(F)c1ccc2ccccc2c1     FC(F)(F)c1ccc2c[c]ccc2c1 + [H]     472.5
acetoxy          CC(=O)Oc1ccc2ccccc2c1      CC(=O)Oc1ccc2c[c]ccc2c1 + [H]      472.5
mercapto         Sc1ccc2ccccc2c1            Sc1ccc2c[c]ccc2c1 + [H]            472.6
amino            Nc1ccc2ccccc2c1            Nc1ccc2c[c]ccc2c1 + [H]            472.6
bromo            Brc1ccc2ccccc2c1           Brc1ccc2c[c]ccc2c1 + [H]           472.7
methoxy          COc1ccc2ccccc2c1           COc1ccc2c[c]ccc2c1 + [H]           472.7
cyano            N#Cc1ccc2ccccc2c1          N#Cc1ccc2c[c]ccc2c1 + [H]          472.8
fluoro           Fc1ccc2ccccc2c1            Fc1ccc2c[c]ccc2c1 + [H]            472.9